Relaxed molecules: calculated positions (Å); atoms in the order of the SMILES, hydrogens last

{"atoms": ["C", "O", "C", "C", "C", "C", "C", "C", "C", "N", "O", "O", "C", "H", "H", "H", "H", "H", "H", "H", "H", "H"],
 "positions": [[1.883, -0.922, 3.135], [1.198, -0.46, 1.978], [1.503, 0.806, 1.621], [0.997, 1.421, 0.542], [0.06, 0.9, -0.447], [-0.333, 1.737, -1.5], [-1.222, 1.312, -2.478], [-1.747, 0.027, -2.436], [-1.351, -0.795, -1.392], [-1.897, -2.159, -1.33], [-2.686, -2.494, -2.203], [-1.532, -2.879, -0.413], [-0.469, -0.396, -0.403], [1.545, -1.938, 3.309], [2.96, -0.917, 2.969], [1.64, -0.303, 3.999], [2.199, 1.324, 2.271], [1.334, 2.437, 0.394], [0.069, 2.742, -1.547], [-1.508, 1.982, -3.274], [-2.44, -0.337, -3.176], [-0.204, -1.083, 0.382]]}

Bonds of each atom but hydrogen, with their lengths:
C1: O2 1.422, H14 1.085, H15 1.090, H16 1.090
O2: C1 1.422, C3 1.350
C3: O2 1.350, C4 1.341, H17 1.084
C4: C3 1.341, C5 1.459, H18 1.081
C5: C4 1.459, C6 1.401, C13 1.400
C6: C5 1.401, C7 1.388, H19 1.083
C7: C6 1.388, C8 1.389, H20 1.079
C8: C7 1.389, C9 1.387, H21 1.077
C9: C8 1.387, N10 1.471, C13 1.384
N10: C9 1.471, O11 1.223, O12 1.222
O11: N10 1.223
O12: N10 1.222
C13: C5 1.400, C9 1.384, H22 1.076

Double bonds: C3=C4, N10=O11
Aromatic bonds: C5:C6, C5:C13, C6:C7, C7:C8, C8:C9, C9:C13

SMILES: CO/C=C\c1cccc([N+](=O)[O-])c1

{"atoms": ["O", "C", "C", "C", "C", "C", "C", "C", "C", "F", "F", "C", "H", "H", "H", "H", "H", "H", "H", "H"],
 "positions": [[1.12, 0.243, -2.967], [1.107, 1.499, -2.459], [0.625, 1.89, -1.272], [0.01, 1.013, -0.267], [-1.117, 1.446, 0.441], [-1.727, 0.628, 1.38], [-1.226, -0.645, 1.635], [-0.099, -1.082, 0.951], [0.494, -2.426, 1.256], [-0.469, -3.294, 1.656], [1.078, -2.952, 0.146], [0.523, -0.256, 0.019], [0.65, -0.348, -2.369], [1.532, 2.206, -3.154], [0.644, 2.952, -1.072], [-1.518, 2.431, 0.241], [-2.6, 0.977, 1.912], [-1.708, -1.292, 2.353], [1.253, -2.398, 2.039], [1.43, -0.594, -0.464]]}

Bonds of each atom but hydrogen, with their lengths:
O1: C2 1.355, H13 0.963
C2: O1 1.355, C3 1.339, H14 1.079
C3: C2 1.339, C4 1.469, H15 1.081
C4: C3 1.469, C5 1.400, C12 1.398
C5: C4 1.400, C6 1.387, H16 1.082
C6: C5 1.387, C7 1.392, H17 1.080
C7: C6 1.392, C8 1.389, H18 1.080
C8: C7 1.389, C9 1.500, C12 1.392
C9: C8 1.500, F10 1.357, F11 1.360, H19 1.091
F10: C9 1.357
F11: C9 1.360
C12: C4 1.398, C8 1.392, H20 1.082

Double bond: C2=C3
Aromatic bonds: C4:C5, C4:C12, C5:C6, C6:C7, C7:C8, C8:C12

SMILES: O/C=C\c1cccc(C(F)F)c1

{"atoms": ["C", "O", "C", "C", "O", "O", "N", "C", "C", "C", "C", "O", "H", "H", "H", "H", "H", "H", "H", "H", "H", "H", "H"],
 "positions": [[-3.897, 2.034, -1.598], [-3.89, 1.191, -0.461], [-2.746, 0.403, -0.373], [-1.541, 1.208, 0.088], [-1.539, 2.381, 0.314], [-0.361, 0.528, 0.254], [-0.477, -0.86, -0.015], [0.649, -1.425, 0.179], [1.901, -0.745, 0.619], [3.075, -1.695, 0.753], [4.385, -1.064, 1.138], [2.959, -2.884, 0.56], [-3.095, 2.769, -1.551], [-4.855, 2.544, -1.603], [-3.8, 1.442, -2.513], [-2.934, -0.387, 0.349], [-2.502, -0.082, -1.324], [0.661, -2.492, 0.001], [1.738, -0.239, 1.575], [2.159, 0.058, -0.075], [4.27, -0.488, 2.056], [5.14, -1.831, 1.269], [4.697, -0.368, 0.358]]}

Bonds of each atom but hydrogen, with their lengths:
C1: O2 1.415, H13 1.089, H14 1.085, H15 1.094
O2: C1 1.415, C3 1.392
C3: O2 1.392, C4 1.521, H16 1.087, H17 1.095
C4: C3 1.521, O5 1.195, O6 1.372
O5: C4 1.195
O6: C4 1.372, N7 1.419
N7: O6 1.419, C8 1.275
C8: N7 1.275, C9 1.491, H18 1.082
C9: C8 1.491, C10 1.516, H19 1.094, H20 1.092
C10: C9 1.516, C11 1.504, O12 1.210
C11: C10 1.504, H21 1.090, H22 1.084, H23 1.091
O12: C10 1.210

Double bonds: C4=O5, N7=C8, C10=O12

SMILES: COCC(=O)O/N=C\CC(C)=O

{"atoms": ["C", "O", "C", "C", "C", "C", "C", "C", "C", "O", "N", "C", "C", "C", "C", "H", "H", "H", "H", "H", "H", "H", "H", "H", "H", "H", "H", "H", "H", "H", "H", "H"],
 "positions": [[-1.21, 4.711, 2.387], [-1.534, 3.341, 2.26], [-0.922, 2.655, 1.258], [-1.259, 1.304, 1.151], [-0.687, 0.517, 0.168], [0.241, 1.055, -0.737], [0.879, 0.258, -1.791], [1.212, -1.04, -1.749], [1.103, -1.942, -0.551], [2.231, -2.832, -0.532], [-0.109, -2.707, -0.522], [-0.233, -3.479, 0.705], [-0.311, -3.544, -1.695], [0.539, 2.413, -0.634], [-0.021, 3.215, 0.357], [-1.48, 5.267, 1.488], [-0.146, 4.846, 2.591], [-1.789, 5.078, 3.227], [-1.982, 0.895, 1.843], [-0.98, -0.52, 0.071], [1.12, 0.802, -2.699], [1.678, -1.486, -2.619], [1.117, -1.338, 0.361], [3.029, -2.3, -0.498], [-1.233, -3.906, 0.754], [0.499, -4.29, 0.772], [-0.097, -2.818, 1.561], [0.432, -4.345, -1.776], [-0.274, -2.934, -2.595], [-1.301, -3.994, -1.632], [1.235, 2.857, -1.335], [0.248, 4.259, 0.408]]}

Bonds of each atom but hydrogen, with their lengths:
C1: O2 1.414, H16 1.091, H17 1.092, H18 1.084
O2: C1 1.414, C3 1.360
C3: O2 1.360, C4 1.397, C15 1.392
C4: C3 1.397, C5 1.383, H19 1.081
C5: C4 1.383, C6 1.403, H20 1.082
C6: C5 1.403, C7 1.467, C14 1.394
C7: C6 1.467, C8 1.341, H21 1.086
C8: C7 1.341, C9 1.504, H22 1.083
C9: C8 1.504, O10 1.437, N11 1.434, H23 1.094
O10: C9 1.437, H24 0.960
N11: C9 1.434, C12 1.455, C13 1.455
C12: N11 1.455, H25 1.088, H26 1.095, H27 1.090
C13: N11 1.455, H28 1.096, H29 1.088, H30 1.089
C14: C6 1.394, C15 1.392, H31 1.083
C15: C3 1.392, C14 1.392, H32 1.079

Double bond: C7=C8
Aromatic bonds: C3:C4, C3:C15, C4:C5, C5:C6, C6:C14, C14:C15

SMILES: COc1ccc(/C=C\[C@H](O)N(C)C)cc1

{"atoms": ["C", "C", "C", "C", "C", "C", "O", "C", "C", "C", "C", "C", "Cl", "C", "C", "H", "H", "H", "H", "H", "H", "H", "H", "H", "H", "H", "H", "H"],
 "positions": [[3.847, -2.969, 0.319], [3.062, -1.92, 0.559], [2.221, -1.763, 1.795], [0.764, -1.832, 1.439], [-0.044, -0.809, 1.126], [0.358, 0.614, 1.109], [1.516, 0.983, 1.061], [-0.782, 1.62, 1.11], [-1.483, 1.605, -0.224], [-0.8, 2.012, -1.371], [-1.414, 1.986, -2.616], [-2.728, 1.546, -2.713], [-3.503, 1.513, -4.261], [-3.429, 1.133, -1.59], [-2.798, 1.165, -0.351], [3.934, -3.78, 1.03], [4.428, -3.04, -0.588], [2.986, -1.116, -0.163], [2.447, -0.805, 2.26], [2.456, -2.565, 2.495], [0.335, -2.827, 1.413], [-1.082, -1.015, 0.893], [-1.49, 1.369, 1.902], [-0.353, 2.599, 1.313], [0.226, 2.349, -1.287], [-0.886, 2.303, -3.503], [-4.45, 0.796, -1.687], [-3.344, 0.847, 0.529]]}

Bonds of each atom but hydrogen, with their lengths:
C1: C2 1.332, H16 1.082, H17 1.079
C2: C1 1.332, C3 1.503, H18 1.083
C3: C2 1.503, C4 1.501, H19 1.089, H20 1.090
C4: C3 1.501, C5 1.341, H21 1.084
C5: C4 1.341, C6 1.479, H22 1.084
C6: C5 1.479, O7 1.216, C8 1.520
O7: C6 1.216
C8: C6 1.520, C9 1.507, H23 1.092, H24 1.088
C9: C8 1.507, C10 1.396, C15 1.392
C10: C9 1.396, C11 1.388, H25 1.083
C11: C10 1.388, C12 1.389, H26 1.080
C12: C11 1.389, Cl13 1.731, C14 1.387
Cl13: C12 1.731
C14: C12 1.387, C15 1.391, H27 1.080
C15: C9 1.392, C14 1.391, H28 1.083

Double bonds: C1=C2, C4=C5, C6=O7
Aromatic bonds: C9:C10, C9:C15, C10:C11, C11:C12, C12:C14, C14:C15

SMILES: C=CC/C=C\C(=O)Cc1ccc(Cl)cc1

{"atoms": ["O", "C", "C", "C", "C", "C", "C", "O", "O", "N", "C", "Br", "H", "H", "H", "H", "H", "H"],
 "positions": [[1.35, 2.763, 0.459], [0.681, 1.838, 0.124], [-0.716, 1.524, 0.62], [-1.012, 0.076, 0.741], [-1.88, -0.755, 0.114], [-1.654, -2.059, 0.665], [-0.666, -1.913, 1.578], [-0.262, -0.615, 1.643], [1.042, 0.893, -0.806], [2.303, 1.137, -1.352], [2.66, 0.203, -2.129], [1.691, -1.351, -2.538], [-1.417, 1.966, -0.088], [-0.83, 2.041, 1.57], [-2.586, -0.476, -0.648], [-2.158, -2.975, 0.415], [-0.164, -2.594, 2.239], [3.62, 0.296, -2.611]]}

Bonds of each atom but hydrogen, with their lengths:
O1: C2 1.190
C2: O1 1.190, C3 1.515, O9 1.374
C3: C2 1.515, C4 1.483, H13 1.090, H14 1.088
C4: C3 1.483, C5 1.355, O8 1.361
C5: C4 1.355, C6 1.434, H15 1.076
C6: C5 1.434, C7 1.353, H16 1.075
C7: C6 1.353, O8 1.361, H17 1.074
O8: C4 1.361, C7 1.361
O9: C2 1.374, N10 1.396
N10: O9 1.396, C11 1.266
C11: N10 1.266, Br12 1.876, H18 1.078
Br12: C11 1.876

Double bonds: O1=C2, N10=C11
Aromatic bonds: C4:C5, C4:O8, C5:C6, C6:C7, C7:O8

SMILES: O=C(Cc1ccco1)O/N=C\Br

{"atoms": ["O", "C", "Cl", "C", "C", "C", "C", "C", "C", "H", "H", "H", "H", "H", "H", "H", "H", "H", "H", "H"],
 "positions": [[-2.1, -0.679, -2.658], [-2.116, 0.623, -2.208], [-1.742, 1.777, -3.573], [-1.166, 0.924, -1.094], [-0.479, -0.01, -0.437], [0.466, 0.268, 0.673], [0.287, -0.502, 2.007], [1.823, -0.573, 2.125], [1.894, -0.335, 0.602], [-1.195, -0.898, -2.9], [-3.144, 0.851, -1.944], [-1.068, 1.97, -0.833], [-0.613, -1.056, -0.702], [0.525, 1.34, 0.866], [-0.138, -1.489, 1.821], [-0.278, -0.015, 2.799], [2.217, 0.28, 2.675], [2.263, -1.486, 2.518], [2.687, 0.294, 0.205], [1.878, -1.279, 0.057]]}

Bonds of each atom but hydrogen, with their lengths:
O1: C2 1.378, H10 0.962
C2: O1 1.378, Cl3 1.826, C4 1.495, H11 1.086
Cl3: C2 1.826
C4: C2 1.495, C5 1.333, H12 1.083
C5: C4 1.333, C6 1.484, H13 1.087
C6: C5 1.484, C7 1.551, C9 1.552, H14 1.091
C7: C6 1.551, C8 1.542, H15 1.091, H16 1.088
C8: C7 1.542, C9 1.543, H17 1.089, H18 1.087
C9: C6 1.552, C8 1.543, H19 1.087, H20 1.090

Double bond: C4=C5

SMILES: O[C@H](Cl)/C=C/C1CCC1

{"atoms": ["C", "C", "O", "C", "C", "C", "N", "C", "C", "F", "F", "H", "H", "H", "H", "H", "H", "H", "H", "H"],
 "positions": [[1.344, 1.016, 2.328], [0.27, 0.181, 1.693], [-0.862, 0.137, 2.121], [0.683, -0.628, 0.479], [-0.523, -1.112, -0.33], [-0.069, -2.038, -1.375], [0.302, -2.733, -2.222], [-1.377, 0.003, -0.951], [-0.655, 0.86, -1.957], [0.259, 1.661, -1.328], [-1.543, 1.686, -2.561], [0.985, 1.437, 3.261], [2.24, 0.42, 2.5], [1.616, 1.818, 1.641], [1.372, -0.05, -0.133], [1.244, -1.491, 0.846], [-1.174, -1.67, 0.344], [-2.226, -0.448, -1.464], [-1.76, 0.646, -0.162], [-0.127, 0.303, -2.729]]}

Bonds of each atom but hydrogen, with their lengths:
C1: C2 1.501, H12 1.085, H13 1.090, H14 1.090
C2: C1 1.501, O3 1.211, C4 1.516
O3: C2 1.211
C4: C2 1.516, C5 1.531, H15 1.088, H16 1.093
C5: C4 1.531, C6 1.468, C8 1.536, H17 1.091
C6: C5 1.468, N7 1.157
N7: C6 1.157
C8: C5 1.536, C9 1.506, H18 1.090, H19 1.088
C9: C8 1.506, F10 1.368, F11 1.355, H20 1.089
F10: C9 1.368
F11: C9 1.355

Double bond: C2=O3
Triple bond: C6#N7

SMILES: CC(=O)C[C@H](C#N)CC(F)F